**Enthalpies of isomers (computed, isolated molecules, 298.15 K)**

C5H9NO3 (±0.19 kcal/mol)

isomer	enthalpy above the lowest of these (kcal/mol)
CC(=O)NC/C(O)=C\O	3.3
CC(=O)NC/C(O)=C/O	0.0

C8H7ClN2O (±0.5 kcal/mol)

isomer	enthalpy above the lowest of these (kcal/mol)
C=Cc1cnnc(C(=O)CCl)c1	45.2
N#Cc1cccc(O[C@@H](N)Cl)c1	12.8
OCc1cc(Cl)c2[nH]cnc2c1	0.0

C10H7NO (±0.2 kcal/mol)

isomer	enthalpy above the lowest of these (kcal/mol)
N#Cc1ccc(/C=C\C=O)cc1	5.3
N#Cc1ccc(/C=C/C=O)cc1	0.0

C6H6N2O (±0.4 kcal/mol)

isomer	enthalpy above the lowest of these (kcal/mol)
C#Cc1nc(CO)c[nH]1	14.6
O/N=C/c1ccncc1	10.6
C=C[C@@H]1NC(=O)[C@H]1C#N	0.0

C11H16NOP (±0.2 kcal/mol)

isomer	enthalpy above the lowest of these (kcal/mol)
CP(C)[C@@H](O)/C=C\c1ccc(N)cc1	1.4
CP(C)[C@@H](O)/C=C/c1ccc(N)cc1	0.0

C6H7N5O (±0.5 kcal/mol)

isomer	enthalpy above the lowest of these (kcal/mol)
C[C@@H](c1cn[nH]c1)c1nnno1	30.3
OCCn1nnc2ccnnc21	23.9
c1ncc(CNc2conn2)[nH]1	21.4
c1cnn(COc2c[nH]cn2)n1	6.7
c1cc(OCc2ncn[nH]2)[nH]n1	3.5
Oc1cnn(Cn2ccnc2)n1	2.3
OCCc1cnc2n[nH]nc2n1	2.1
CCOc1ncc2[nH]nnc2n1	0.0

C8H13NO3 (±0.2 kcal/mol)

isomer	enthalpy above the lowest of these (kcal/mol)
C=CC/C(=N/COC(C)=O)OC	4.2
C=CC/C(=N\COC(C)=O)OC	0.0

C7H14N2 (±0.4 kcal/mol)

isomer	enthalpy above the lowest of these (kcal/mol)
C1CN[C@H]2CC[C@H]2NC1	21.0
C1CC[C@@H]2CN[C@@H]2NC1	18.2
C=CN1CCC[C@@H]1NC	16.3
C1C[C@@H]2CNC[C@@H]2CN1	4.0
C1CC[C@H]2NCN[C@H]2C1	0.0